# Calculated reaction enthalpies from bond strengths (isolated molecules, 298.15 K, bond dissociation enthalpies in kcal/mol, ±0.5 kcal/mol)

Fc1cc(S)on1 + hydrogen, [H][H] → hydrogen sulfide, S + Fc1ccon1: ΔH -12.3 kcal/mol
  broken: S-C in Fc1cc(S)on1 93.4, H-H in hydrogen, [H][H] 104.1
  formed: S-H in hydrogen sulfide, S 90.9, C-H in Fc1ccon1 118.9

COCc1cnc[nH]1 + hydrogen chloride, Cl → Clc1cnc[nH]1 + dimethyl ether, COC: ΔH 14.2 kcal/mol
  broken: C-C in COCc1cnc[nH]1 108.2, Cl-H in hydrogen chloride, Cl 103.0
  formed: C-Cl in Clc1cnc[nH]1 100.9, C-H in dimethyl ether, COC 96.1